Bond dissociation enthalpies (calculated, isolated molecules, 298.15 K, some bonds left out, ±2 kJ/mol)

CC(=O)Nc1ccc(C(C)C)nn1:

bond: radicals formed, bond dissociation enthalpy (kJ/mol)
- C-C: C[CH]c1ccc(NC(C)=O)nn1 + [CH3] (methyl radical), 323.8
- C-H: C[C](C)c1ccc(NC(C)=O)nn1 + [H] (hydrogen atom), 361.8
- C-N: C[C]=O (acetyl radical) + CC(C)c1ccc([NH])nn1, 367.4
- C-C: [CH3] (methyl radical) + CC(C)c1ccc(N[C]=O)nn1, 373.1
- C-H: [CH2]C(=O)Nc1ccc(C(C)C)nn1 + [H] (hydrogen atom), 409.8
- C-C: CC(=O)Nc1cc[c]nn1 + C[CH]C (isopropyl radical), 419.6
- C-H: [CH2]C(C)c1ccc(NC(C)=O)nn1 + [H] (hydrogen atom), 425.2
- N-H: CC(=O)[N]c1ccc(C(C)C)nn1 + [H] (hydrogen atom), 432.0
- C-H: CC(=O)Nc1c[c]c(C(C)C)nn1 + [H] (hydrogen atom), 464.4
- C-N: CC([NH])=O + CC(C)c1cc[c]nn1, 468.2
- C-H: CC(=O)Nc1[c]cc(C(C)C)nn1 + [H] (hydrogen atom), 471.0

N#Cc1cc2cccc(CO)c2[nH]1:

- C-H: N#Cc1cc2cccc([CH]O)c2[nH]1 + [H] (hydrogen atom), 345.9
- C-O: [CH2]c1cccc2cc(C#N)[nH]c12 + [OH] (hydroxyl radical), 346.2
- N-H: N#CC1=Cc2cccc(CO)c2[N]1 + [H] (hydrogen atom), 399.6
- C-C: N#Cc1cc2ccc[c]c2[nH]1 + [CH2]O, 432.5
- O-H: N#Cc1cc2cccc(C[O])c2[nH]1 + [H] (hydrogen atom), 441.3
- C-H: N#Cc1cc2cc[c]c(CO)c2[nH]1 + [H] (hydrogen atom), 473.6
- C-H: N#Cc1cc2c[c]cc(CO)c2[nH]1 + [H] (hydrogen atom), 474.2
- C-H: N#Cc1cc2[c]ccc(CO)c2[nH]1 + [H] (hydrogen atom), 475.7
- C-H: N#Cc1[c]c2cccc(CO)c2[nH]1 + [H] (hydrogen atom), 505.7
- C-C: [C]#N + OCc1cccc2c[c][nH]c12, 583.6

CS(=O)[SiH2]OCS(C)(=O)=O:

- C-S: [CH3] (methyl radical) + CS(=O)(=O)CO[SiH2][S]=O, 218.6
- S-Si: C[S]=O + CS(=O)(=O)CO[SiH2], 227.2
- C-S: [CH2]O[SiH2]S(C)=O + C[S](=O)=O, 292.6
- C-S: CS(=O)[SiH2]OC[S](=O)=O + [CH3] (methyl radical), 305.7
- C-O: CS(=O)[SiH2][O] + [CH2]S(C)(=O)=O, 333.0
- Si-H: CS(=O)[SiH]OCS(C)(=O)=O + [H] (hydrogen atom), 377.0
- C-H: CS(=O)[SiH2]O[CH]S(C)(=O)=O + [H] (hydrogen atom), 403.7
- C-H: [CH2]S(=O)[SiH2]OCS(C)(=O)=O + [H] (hydrogen atom), 406.9
- C-H: [CH2]S(=O)(=O)CO[SiH2]S(C)=O + [H] (hydrogen atom), 439.3
- O-Si: CS(=O)[SiH2] + CS(=O)(=O)C[O], 490.5

NC(=O)C(CCCO)N=O:

- C-N: NC(=O)[CH]CCCO + [N]=O, 134.0
- C-C: N[C]=O + O=N[CH]CCCO, 247.8
- C-C: NC(=O)[CH]N=O + [CH2]CCO, 258.3
- C-H: NC(=O)[C](CCCO)N=O + [H] (hydrogen atom), 285.6
- C-C: [CH2]CC(N=O)C(N)=O + [CH2]O, 375.2
- C-H: NC(=O)C(CC[CH]O)N=O + [H] (hydrogen atom), 405.7
- C-O: [CH2]CCC(N=O)C(N)=O + [OH] (hydroxyl radical), 405.8
- C-H: NC(=O)C(C[CH]CO)N=O + [H] (hydrogen atom), 414.1
- C-H: NC(=O)C([CH]CCO)N=O + [H] (hydrogen atom), 420.1
- C-N: [NH2] (amino radical) + O=[C]C(CCCO)N=O, 421.7
- O-H: NC(=O)C(CCC[O])N=O + [H] (hydrogen atom), 447.4
- N-H: [NH]C(=O)C(CCCO)N=O + [H] (hydrogen atom), 484.3

CC(=O)c1cnc(CN)nc1:

- C-H: CC(=O)c1cnc([CH]N)nc1 + [H] (hydrogen atom), 308.0
- C-N: [CH2]c1ncc(C(C)=O)cn1 + [NH2] (amino radical), 315.9
- C-C: [CH3] (methyl radical) + NCc1ncc([C]=O)cn1, 359.3
- C-C: CC(=O)c1cn[c]nc1 + [CH2]N, 399.7
- C-H: [CH2]C(=O)c1cnc(CN)nc1 + [H] (hydrogen atom), 404.1
- C-C: C[C]=O (acetyl radical) + NCc1nc[c]cn1, 412.5
- N-H: CC(=O)c1cnc(C[NH])nc1 + [H] (hydrogen atom), 418.8
- C-H: CC(=O)c1[c]nc(CN)nc1 + [H] (hydrogen atom), 440.0

O=Cc1ccc2c(S)c[nH]c2c1:

- S-H: O=Cc1ccc2c([S])c[nH]c2c1 + [H] (hydrogen atom), 315.4
- N-H: O=Cc1ccc2c(c1)[N]C=C2S + [H] (hydrogen atom), 367.8
- C-H: O=[C]c1ccc2c(S)c[nH]c2c1 + [H] (hydrogen atom), 381.2
- C-S: O=Cc1ccc2[c]c[nH]c2c1 + [SH] (sulfanyl radical), 399.2
- C-C: [CH]=O (formyl radical) + Sc1c[nH]c2c[c]ccc12, 421.2
- C-H: O=Cc1[c]cc2c(S)c[nH]c2c1 + [H] (hydrogen atom), 476.0
- C-H: O=Cc1c[c]c2c(S)c[nH]c2c1 + [H] (hydrogen atom), 478.5
- C-H: O=Cc1[c]c2[nH]cc(S)c2cc1 + [H] (hydrogen atom), 479.4
- C-H: O=Cc1ccc2c(S)[c][nH]c2c1 + [H] (hydrogen atom), 499.8